## Deprotonation enthalpies (computed, isolated molecules, 298.15 K, ±0.02 eV)

### O=C(O)C1=CC(CO)C1

ion formed	atom	deprotonation enthalpy (eV)
O=C([O-])C1=CC(CO)C1	O	14.702
O=C(O)C1=CC(C[O-])C1	O	15.941

### CC(=O)Oc1cc(C#N)on1

ion formed	atom	deprotonation enthalpy (eV)
[CH2-]C(=O)Oc1cc(C#N)on1	C	15.004

### CC(=O)NC(N)C(=O)OCC(=O)O

ion formed	atom	deprotonation enthalpy (eV)
CC(=O)NC(N)C(=O)OCC(=O)[O-]	O	14.222
CC(=O)[N-]C(N)C(=O)OCC(=O)O	N	14.443
CC(=O)N[C-](N)C(=O)OCC(=O)O	C	14.773
[CH2-]C(=O)NC(N)C(=O)OCC(=O)O	C	15.193
CC(=O)NC(N)C(=O)O[CH-]C(=O)O	C	15.382
CC(=O)NC([NH-])C(=O)OCC(=O)O	N	15.670

### Cc1cccc(C=CCS(C)(=O)=O)c1

ion formed	atom	deprotonation enthalpy (eV)
Cc1cccc(C=C[CH-]S(C)(=O)=O)c1	C	15.011
[CH2-]S(=O)(=O)CC=Cc1cccc(C)c1	C	15.779

### CC(c1cnnc(N(C)c2occ(N)c2N)c1)c1cccnn1

ion formed	atom	deprotonation enthalpy (eV)
CC(c1cnnc(N(C)c2occ(N)c2[NH-])c1)c1cccnn1	N	15.354
CC(c1cnnc(N(C)c2occ([NH-])c2N)c1)c1cccnn1	N	15.529

### CSc1ccnc(S)c1

ion formed	atom	deprotonation enthalpy (eV)
CSc1ccnc([S-])c1	S	14.646

### N=C(N)Cc1ccc(F)cc1

ion formed	atom	deprotonation enthalpy (eV)
N=C([NH-])Cc1ccc(F)cc1	N	15.603

### COC(=O)CC=CC(F)(F)F

ion formed	atom	deprotonation enthalpy (eV)
COC(=O)[CH-]C=CC(F)(F)F	C	14.778

### CC(=O)ON1CC(N(C)C)CC1=O

ion formed	atom	deprotonation enthalpy (eV)
CC(=O)ON1CC(N(C)C)[CH-]C1=O	C	15.325
[CH2-]C(=O)ON1CC(N(C)C)CC1=O	C	15.608